# Bond strengths of CCc1cccc(C(=O)NCSC)c1 (computed, isolated molecules, 298.15 K, machine-learned potential, ±0.6 kcal/mol)

bond,radicals formed,bond dissociation enthalpy (kcal/mol)
C-C,[CH3] (methyl radical) + [CH2]c1cccc(C(=O)NCSC)c1,77.9
C-C,[CH2]C (ethyl radical) + CSCNC(=O)c1c[c]ccc1,102.6
C-C,CCc1c[c]ccc1 + CSCN[C]=O,101.5
C-N,CCc1cccc([C]=O)c1 + CSC[NH],96.5
C-N,CCc1cccc(C([NH])=O)c1 + [CH2]SC,87.8
C-S,[CH2]NC(=O)c1cccc(CC)c1 + C[S],67.3
C-S,CCc1cccc(C(=O)NC[S])c1 + [CH3] (methyl radical),75.2
C-H,[CH2]Cc1cccc(C(=O)NCSC)c1 + [H] (hydrogen atom),101.9
C-H,C[CH]c1cccc(C(=O)NCSC)c1 + [H] (hydrogen atom),87.7
C-H,CCc1[c]ccc(C(=O)NCSC)c1 + [H] (hydrogen atom),112.8
C-H,CCc1c[c]cc(C(=O)NCSC)c1 + [H] (hydrogen atom),112.7
C-H,CCc1cc[c]c(C(=O)NCSC)c1 + [H] (hydrogen atom),111.0
N-H,CCc1cccc(C(=O)[N]CSC)c1 + [H] (hydrogen atom),105.8
C-H,CCc1cccc(C(=O)N[CH]SC)c1 + [H] (hydrogen atom),91.2
C-H,[CH2]SCNC(=O)c1cccc(CC)c1 + [H] (hydrogen atom),94.5
C-H,CCc1[c]c(C(=O)NCSC)ccc1 + [H] (hydrogen atom),110.7